# Reaction enthalpies from bond strengths (computed, isolated molecules, 298.15 K, bond dissociation enthalpies in kJ/mol, ±2 kJ/mol)

NCCCC(Cl)C1CO1 + chlorine, ClCl → hydrogen chloride, Cl + NCC(Cl)CC(Cl)C1CO1
Broken: H-C in NCCCC(Cl)C1CO1 414.3, Cl-Cl in chlorine, ClCl 242.0
Formed: H-Cl in hydrogen chloride, Cl 431.1, C-Cl in NCC(Cl)CC(Cl)C1CO1 359.6
ΔH = 656.3 - 790.7 = -134.4 kJ/mol